Computed effects of one substituent (gas phase, 298.15 K, ±0.02 eV)

Bond dissociation enthalpy:

substituent: molecule, product, bond dissociation enthalpy (eV)
- carbamoyl: NC(=O)c1cscc1CO, NC(=O)c1[c]scc1CO + [H], 5.063
- aminomethyl: NCc1cscc1CO, NCc1[c]scc1CO + [H], 5.096
- methylthio: CSc1cscc1CO, CSc1[c]scc1CO + [H], 5.120
- acetamido: CC(=O)Nc1cscc1CO, CC(=O)Nc1[c]scc1CO + [H], 5.134
- methoxy: COc1cscc1CO, COc1[c]scc1CO + [H], 5.139
- ethynyl: C#Cc1cscc1CO, C#Cc1[c]scc1CO + [H], 5.147
- carboxy: O=C(O)c1cscc1CO, O=C(O)c1[c]scc1CO + [H], 5.151
- hydroxy: OCc1cscc1O, OCc1cs[c]c1O + [H], 5.185
- acetoxy: CC(=O)Oc1cscc1CO, CC(=O)Oc1[c]scc1CO + [H], 5.186
- methylsulfonyl: CS(=O)(=O)c1cscc1CO, CS(=O)(=O)c1[c]scc1CO + [H], 5.192
- fluoro: OCc1cscc1F, OCc1cs[c]c1F + [H], 5.204
- nitro: O=[N+]([O-])c1cscc1CO, O=[N+]([O-])c1[c]scc1CO + [H], 5.221

Proton affinity:

substituent: molecule, product, proton affinity (eV)
- cyano: N#CCC(O)CC(F)(F)F, N#CCC([OH2+])CC(F)(F)F, 7.675
- fluoro: OC(CF)CC(F)(F)F, [OH2+]C(CF)CC(F)(F)F, 7.842
- trifluoromethyl: OC(CC(F)(F)F)CC(F)(F)F, [OH2+]C(CC(F)(F)F)CC(F)(F)F, 7.892
- H: CC(O)CC(F)(F)F, CC([OH2+])CC(F)(F)F, 8.040
- ethynyl: C#CCC(O)CC(F)(F)F, C#CCC([OH2+])CC(F)(F)F, 8.140
- ethyl: CCCC(O)CC(F)(F)F, CCCC([OH2+])CC(F)(F)F, 8.168
- hydroxy: OCC(O)CC(F)(F)F, OCC([OH2+])CC(F)(F)F, 8.252
- tert-butyl: CC(C)(C)CC(O)CC(F)(F)F, CC(C)(C)CC([OH2+])CC(F)(F)F, 8.337
- cyclopropyl: OC(CC1CC1)CC(F)(F)F, [OH2+]C(CC1CC1)CC(F)(F)F, 8.366
- methylthio: CSCC(O)CC(F)(F)F, CSCC([OH2+])CC(F)(F)F, 8.376
- methoxy: COCC(O)CC(F)(F)F, COCC([OH2+])CC(F)(F)F, 8.389
- benzyl: OC(CCc1ccccc1)CC(F)(F)F, [OH2+]C(CCc1ccccc1)CC(F)(F)F, 8.483